Bond dissociation enthalpies of Nc1ccnc(O)c1 (calculated, isolated molecules, 298.15 K, ±0.5 kcal/mol):

bond  radicals formed                       bond dissociation enthalpy (kcal/mol)
C-H   Nc1[c]c(O)ncc1 + hydrogen atom, [H]   115.6
C-O   Nc1c[c]ncc1 + hydroxyl radical, [OH]  115.3
C-H   Nc1[c]cnc(O)c1 + hydrogen atom, [H]   115.3
C-H   Nc1c[c]nc(O)c1 + hydrogen atom, [H]   108.5
C-N   amino radical, [NH2] + Oc1c[c]ccn1    106.8
O-H   Nc1ccnc([O])c1 + hydrogen atom, [H]   97.9
N-H   [NH]c1ccnc(O)c1 + hydrogen atom, [H]  96.9